Calculated positions (Å), relaxed molecules. Atoms in the order of the SMILES, hydrogens last

atom x y z
C1 2.277 -0.323 2.670
C2 2.407 -0.480 1.482
C3 2.553 -0.647 0.042
C4 1.763 0.430 -0.743
C5 2.080 0.297 -2.168
N6 2.338 0.152 -3.286
C7 0.273 0.324 -0.496
C8 -0.306 1.081 0.520
C9 -1.658 0.954 0.811
C10 -2.410 0.060 0.067
N11 -3.841 -0.082 0.369
O12 -4.480 -0.887 -0.292
O13 -4.302 0.612 1.262
C14 -1.864 -0.703 -0.952
C15 -0.512 -0.563 -1.231
H16 2.163 -0.201 3.719
H17 3.606 -0.583 -0.233
H18 2.196 -1.632 -0.258
H19 2.108 1.412 -0.419
H20 0.301 1.767 1.092
H21 -2.127 1.530 1.591
H22 -2.491 -1.381 -1.509
H23 -0.072 -1.138 -2.035

Bonds of each atom but hydrogen, with their lengths:
C1: C2 1.205, H16 1.062
C2: C1 1.205, C3 1.457
C3: C2 1.457, C4 1.549, H17 1.090, H18 1.090
C4: C3 1.549, C5 1.466, C7 1.514, H19 1.090
C5: C4 1.466, N6 1.157
N6: C5 1.157
C7: C4 1.514, C8 1.393, C15 1.394
C8: C7 1.393, C9 1.389, H20 1.080
C9: C8 1.389, C10 1.385, H21 1.077
C10: C9 1.385, N11 1.469, C14 1.385
N11: C10 1.469, O12 1.222, O13 1.221
O12: N11 1.222
O13: N11 1.221
C14: C10 1.385, C15 1.388, H22 1.078
C15: C7 1.394, C14 1.388, H23 1.082

Double bond: N11=O12
Triple bonds: C1#C2, C5#N6
Aromatic bonds: C7:C8, C7:C15, C8:C9, C9:C10, C10:C14, C14:C15

C4 [C@@H]: H19, C5, C7 clockwise seen from C3

SMILES: C#CC[C@@H](C#N)c1ccc([N+](=O)[O-])cc1

atom x y z
N1 2.068 0.326 -0.134
C2 0.785 -0.257 -0.352
N3 0.025 0.127 -1.562
C4 -1.071 0.599 -0.892
O5 -2.139 1.010 -1.242
C6 -0.372 0.365 0.466
C7 -1.089 -0.561 1.403
F8 -2.168 0.016 1.927
F9 -0.297 -0.937 2.414
F10 -1.487 -1.678 0.778
H11 2.786 -0.126 -0.681
H12 2.070 1.313 -0.356
H13 0.860 -1.335 -0.236
H14 0.123 -0.134 -2.529
H15 -0.095 1.273 0.997

Bonds of each atom but hydrogen, with their lengths:
N1: C2 1.426, H11 1.009, H12 1.012
C2: N1 1.426, N3 1.480, C6 1.547, H13 1.087
N3: C2 1.480, C4 1.369, H14 1.006
C4: N3 1.369, O5 1.197, C6 1.545
O5: C4 1.197
C6: C2 1.547, C4 1.545, C7 1.500, H15 1.088
C7: C6 1.500, F8 1.331, F9 1.338, F10 1.340
F8: C7 1.331
F9: C7 1.338
F10: C7 1.340

Double bond: C4=O5

SMILES: N[C@@H]1NC(=O)[C@H]1C(F)(F)F

atom x y z
C1 0.845 -3.688 -1.439
O2 0.547 -2.322 -1.245
C3 1.616 -1.646 -0.614
N4 1.259 -0.282 -0.355
C5 0.154 -0.127 0.598
C6 0.684 0.036 2.007
O7 -0.006 -0.060 2.988
O8 1.983 0.356 2.078
Si9 -0.957 1.380 0.208
C10 -2.510 1.227 1.216
C11 -1.332 1.319 -1.622
C12 -0.015 2.931 0.634
H13 -0.018 -4.142 -1.915
H14 1.037 -4.189 -0.486
H15 1.720 -3.814 -2.085
H16 1.855 -2.135 0.337
H17 2.500 -1.671 -1.258
H18 1.066 0.182 -1.232
H19 -0.511 -0.996 0.597
H20 2.293 0.350 1.153
H21 -3.077 0.341 0.929
H22 -3.150 2.099 1.077
H23 -2.263 1.139 2.273
H24 -1.726 0.344 -1.910
H25 -2.084 2.071 -1.869
H26 -0.457 1.527 -2.240
H27 0.221 2.964 1.699
H28 -0.602 3.817 0.393
H29 0.924 2.993 0.081

Bonds of each atom but hydrogen, with their lengths:
C1: O2 1.412, H13 1.085, H14 1.094, H15 1.095
O2: C1 1.412, C3 1.413
C3: O2 1.413, N4 1.434, H16 1.096, H17 1.094
N4: C3 1.434, C5 1.467, H18 1.011
C5: N4 1.467, C6 1.514, Si9 1.912, H19 1.094
C6: C5 1.514, O7 1.203, O8 1.340
O7: C6 1.203
O8: C6 1.340, H20 0.976
Si9: C5 1.912, C10 1.858, C11 1.869, C12 1.864
C10: Si9 1.858, H21 1.090, H22 1.091, H23 1.089
C11: Si9 1.869, H24 1.090, H25 1.092, H26 1.091
C12: Si9 1.864, H27 1.091, H28 1.090, H29 1.092

Double bond: C6=O7

C5 [C@@H]: H19, C6, Si9 clockwise seen from N4

SMILES: COCN[C@@H](C(=O)O)[Si](C)(C)C